# Bonds broken and formed (calculated, gas phase, 298.15 K, bond dissociation enthalpies in kJ/mol, from a machine-learned potential, ±2 kJ/mol)

COC#CC1CCCN1 + OO (hydrogen peroxide) → OC1CCCN1 + COC#CO; broken C-C in COC#CC1CCCN1 447.6, O-O in OO (hydrogen peroxide) 209.5; formed C-O in OC1CCCN1 392.2, C-O in COC#CO 459.5; ΔH 657.1 - 851.7 = -194.6 kJ/mol